# Bonds broken and formed, calculated (gas phase, 298.15 K, bond dissociation enthalpies in kcal/mol, machine-learned potential, ±0.6 kcal/mol)

CC(C)N1CCOC(C(=O)O)C1 + ClCl → O=C(O)C1CN(Cl)CCO1 + CC(C)Cl: ΔH -5.8 kcal/mol
  broken: N-C in CC(C)N1CCOC(C(=O)O)C1 80.1, Cl-Cl in ClCl 57.8
  formed: N-Cl in O=C(O)C1CN(Cl)CCO1 58.4, C-Cl in CC(C)Cl 85.3

CC(C)N1CCOC(C(C)(C)C)C1 + O → CC(C)N1CCOC(O)C1 + CC(C)C: ΔH 6.1 kcal/mol
  broken: C-C in CC(C)N1CCOC(C(C)(C)C)C1 85.1, O-H in O 118.6
  formed: C-O in CC(C)N1CCOC(O)C1 100.8, C-H in CC(C)C 96.8